Conformers, calculated (isolated molecules, atoms numbered as in the SMILES, hydrogens last, from a machine-learned potential, ±0.1 kcal/mol)

CC[C@@H](SC)C(=O)NCCl:

| conformer | shape | ΔE (kcal/mol) |
| --- | --- | --- |
| 1 | C1-C2-C3-S4 66°; C2-C3-S4-C5 -176°; C2-C3-C6-O7 93°; C3-C6-N8-C9 -173°; C6-N8-C9-Cl10 87° | 0.00 |
| 2 | C1-C2-C3-S4 177°; C2-C3-S4-C5 -177°; C2-C3-C6-O7 97°; C3-C6-N8-C9 166°; C6-N8-C9-Cl10 -88° | 0.47 |
| 3 | C1-C2-C3-S4 57°; C2-C3-S4-C5 60°; C2-C3-C6-O7 26°; C3-C6-N8-C9 -170°; C6-N8-C9-Cl10 90° | 1.35 |
| 4 | C1-C2-C3-S4 -58°; C2-C3-S4-C5 84°; C2-C3-C6-O7 1°; C3-C6-N8-C9 174°; C6-N8-C9-Cl10 -86° | 1.76 |
| 5 | C1-C2-C3-S4 162°; C2-C3-S4-C5 70°; C2-C3-C6-O7 -4°; C3-C6-N8-C9 -172°; C6-N8-C9-Cl10 92° | 1.80 |

CCC[C@@H](C(=O)NCC=O)C1CC1:

| conformer | shape | ΔE (kcal/mol) |
| --- | --- | --- |
| 1 | C1-C2-C3-C4 62°; C2-C3-C4-C5 60°; C3-C4-C5-O6 55°; C4-C5-N7-C8 -177°; C5-N7-C8-C9 174° | 0.00 |
| 2 | C1-C2-C3-C4 180°; C2-C3-C4-C5 64°; C3-C4-C5-O6 61°; C4-C5-N7-C8 170°; C5-N7-C8-C9 -98° | 0.76 |
| 3 | C1-C2-C3-C4 -66°; C2-C3-C4-C5 178°; C3-C4-C5-O6 59°; C4-C5-N7-C8 -180°; C5-N7-C8-C9 179° | 0.93 |
| 4 | C1-C2-C3-C4 -176°; C2-C3-C4-C5 178°; C3-C4-C5-O6 48°; C4-C5-N7-C8 -175°; C5-N7-C8-C9 172° | 1.11 |
| 5 | C1-C2-C3-C4 -66°; C2-C3-C4-C5 171°; C3-C4-C5-O6 -115°; C4-C5-N7-C8 178°; C5-N7-C8-C9 -178° | 1.78 |

CCC[C@@H](C(=O)NCS(C)(=O)=O)c1ccccc1:

| conformer | shape | ΔE (kcal/mol) |
| --- | --- | --- |
| 1 | C1-C2-C3-C4 -61°; C2-C3-C4-C5 -177°; C3-C4-C5-O6 39°; C4-C5-N7-C8 -165°; C5-N7-C8-S9 100° | 0.00 |
| 2 | C1-C2-C3-C4 -180°; C2-C3-C4-C5 169°; C3-C4-C5-O6 -43°; C4-C5-N7-C8 -176°; C5-N7-C8-S9 93° | 0.40 |
| 3 | C1-C2-C3-C4 55°; C2-C3-C4-C5 58°; C3-C4-C5-O6 36°; C4-C5-N7-C8 179°; C5-N7-C8-S9 -101° | 0.98 |
| 4 | C1-C2-C3-C4 -179°; C2-C3-C4-C5 61°; C3-C4-C5-O6 -107°; C4-C5-N7-C8 175°; C5-N7-C8-S9 -97° | 1.46 |

CCC[C@@H](Cl)C(=O)NCC(=O)OC:

| conformer | shape | ΔE (kcal/mol) |
| --- | --- | --- |
| 1 | C1-C2-C3-C4 180°; C2-C3-C4-Cl5 -67°; C3-C4-C6-O7 59°; C4-C6-N8-C9 179°; C6-N8-C9-C10 180° | 0.00 |
| 2 | C1-C2-C3-C4 177°; C2-C3-C4-Cl5 64°; C3-C4-C6-O7 66°; C4-C6-N8-C9 178°; C6-N8-C9-C10 -179° | 0.27 |
| 3 | C1-C2-C3-C4 58°; C2-C3-C4-Cl5 61°; C3-C4-C6-O7 65°; C4-C6-N8-C9 -179°; C6-N8-C9-C10 174° | 0.42 |
| 4 | C1-C2-C3-C4 58°; C2-C3-C4-Cl5 60°; C3-C4-C6-O7 69°; C4-C6-N8-C9 178°; C6-N8-C9-C10 -180° | 0.42 |
| 5 | C1-C2-C3-C4 -60°; C2-C3-C4-Cl5 -54°; C3-C4-C6-O7 49°; C4-C6-N8-C9 179°; C6-N8-C9-C10 -172° | 1.05 |

CCC[C@@H](OC(C)=O)C(=O)NCS:

| conformer | shape | ΔE (kcal/mol) |
| --- | --- | --- |
| 1 | C1-C2-C3-C4 68°; C2-C3-C4-O5 67°; C3-C4-O5-C6 -108°; C4-O5-C6-C7 178°; C3-C4-C9-O10 66° | 0.00 |
| 2 | C1-C2-C3-C4 179°; C2-C3-C4-O5 66°; C3-C4-O5-C6 -161°; C4-O5-C6-C7 -179°; C3-C4-C9-O10 82° | 0.55 |
| 3 | C1-C2-C3-C4 70°; C2-C3-C4-O5 -71°; C3-C4-O5-C6 -161°; C4-O5-C6-C7 179°; C3-C4-C9-O10 76° | 2.17 |
| 4 | C1-C2-C3-C4 -179°; C2-C3-C4-O5 167°; C3-C4-O5-C6 55°; C4-O5-C6-C7 -176°; C3-C4-C9-O10 117°; hydrogen bond N11-H···O8 1.92 Å | 2.48 |

CCC[C@@H](SC)C(=O)NCSC:

| conformer | shape | ΔE (kcal/mol) |
| --- | --- | --- |
| 1 | C1-C2-C3-C4 -180°; C2-C3-C4-S5 -64°; C3-C4-S5-C6 -165°; C3-C4-C7-O8 73°; C4-C7-N9-C10 -176° | 0.00 |
| 2 | C1-C2-C3-C4 -174°; C2-C3-C4-S5 -57°; C3-C4-S5-C6 -165°; C3-C4-C7-O8 76°; C4-C7-N9-C10 173° | 0.21 |
| 3 | C1-C2-C3-C4 -61°; C2-C3-C4-S5 174°; C3-C4-S5-C6 59°; C3-C4-C7-O8 -37°; C4-C7-N9-C10 168° | 0.37 |
| 4 | C1-C2-C3-C4 57°; C2-C3-C4-S5 61°; C3-C4-S5-C6 -172°; C3-C4-C7-O8 83°; C4-C7-N9-C10 171° | 0.38 |
| 5 | C1-C2-C3-C4 58°; C2-C3-C4-S5 54°; C3-C4-S5-C6 56°; C3-C4-C7-O8 -37°; C4-C7-N9-C10 168° | 0.46 |